## Calculated enthalpies of isomers (isolated molecules, 298.15 K, machine-learned potential, ±1.2 kJ/mol)

### C16H22N6OS

isomer: relative enthalpy (kJ/mol)
- CN/C(=C\c1cscn1)CCNc1ccc(N(C)N)c(C(N)=O)c1: 0
- CN/C(=C/c1cscn1)CCNc1ccc(N(C)N)c(C(N)=O)c1: 3

### C17H15N

- C(=C/C=C/c1ccncc1)/C=C/c1ccccc1: 0
- C(/C=C\c1ccccc1)=C/C=C/c1ccncc1: 11
- C(/C=C\c1ccncc1)=C/C=C/c1ccccc1: 11
- C(=C/C=C\c1ccncc1)/C=C\c1ccccc1: 21

### C11H15NO

- CC(C)(C)[C@H]1O[C@@H]1c1ccncc1: 0
- CC(C)(C)[C@H]1O[C@H]1c1ccncc1: 15